## Reaction thermochemistry (computed, isolated molecules, 298.15 K, ±0.6 kcal/mol)

reaction	type	heat of reaction (kcal/mol)
C=C(C)C(C)(OC)OC + hydrogen ([H][H]) → COC(C)(OC)C(C)C	hydrogenation of the C=C bond	-29.0